**Conformers, calculated (isolated molecules, atoms numbered as in the SMILES, hydrogens last, machine-learned potential, ±0.1 kcal/mol)**

CN[C@@H]1C[C@@]2([C@@H](O)SC)CC[C@]2(S(C)(=O)=O)[C@@H](Br)[C@@H]1S(C)(=O)=O

conformer: shape | ΔE (kcal/mol)
1: C1-N2-C3-C4 -95°; C4-C5-C6-O7 57°; C5-C6-O7-H32 -88°; C5-C6-S8-C9 172°; C11-C12-S13-C14 -59°; hydrogen bond N2-H···O23 2.24 Å; hydrogen bond O7-H···N2 2.00 Å | 0.00
2: C1-N2-C3-C4 -67°; C4-C5-C6-O7 -66°; C5-C6-O7-H32 59°; C5-C6-S8-C9 41°; C11-C12-S13-C14 -49°; N2 on C3 axial; C6 on C5 axial; C10 on C5 equatorial; C11 on C12 equatorial; S13 on C12 axial; Br18 on C17 equatorial; S20 on C19 equatorial; hydrogen bond N2-H···O23 2.01 Å; hydrogen bond O7-H···N2 1.67 Å | 1.37
3: C1-N2-C3-C4 27°; C4-C5-C6-O7 67°; C5-C6-O7-H32 79°; C5-C6-S8-C9 170°; C11-C12-S13-C14 -51° | 3.37
4: C1-N2-C3-C4 -68°; C4-C5-C6-O7 -25°; C5-C6-O7-H32 -100°; C5-C6-S8-C9 -170°; C11-C12-S13-C14 -48°; hydrogen bond N2-H···O7 2.20 Å; hydrogen bond O7-H···O23 1.75 Å | 4.41
5: C1-N2-C3-C4 -83°; C4-C5-C6-O7 66°; C5-C6-O7-H32 77°; C5-C6-S8-C9 167°; C11-C12-S13-C14 -65°; hydrogen bond N2-H···O23 1.98 Å | 5.53

CN[C@@H]1C[C@@]2(C)COC[C@@H]2CN1

1: C1-N2-C3-C4 -164°; N2 on C3 axial; C6 on C5 axial; C7 on C5 equatorial; C9 on C10 equatorial | 0.00
2: C1-N2-C3-C4 -67°; N2 on C3 axial; C6 on C5 axial; C7 on C5 equatorial; C9 on C10 equatorial | 0.24
3: C1-N2-C3-C4 -174°; N2 on C3 axial; C6 on C5 axial; C7 on C5 equatorial; C9 on C10 equatorial | 1.46
4: C1-N2-C3-C4 -61° | 2.37
5: C1-N2-C3-C4 -162° | 2.50